Proton affinities, computed (isolated molecules, 298.15 K, ±0.5 kcal/mol):

CCC1CCC(C(C)=O)C1:

ion formed: atom | proton affinity (kcal/mol)
- CCC1CCC(C(C)=[OH+])C1: O | 203.7

CCC1CCC(C(N)=O)C1:

- CCC1CCC(C(N)=[OH+])C1: O | 214.9

CCC1CCC(CC(=O)O)C1:

- CCC1CCC(CC(O)=[OH+])C1: O | 196.9